# Tautomeric equilibria (calculated, isolated molecules, 298.15 K, machine-learned potential, ±0.6 kcal/mol)

tautomer A	tautomer B	ΔH (A to B) (kcal/mol)	ΔG (A to B) (kcal/mol)	B at equilibrium (%)
O=CC(COC(F)(F)F)C1CCC1	OC=C(COC(F)(F)F)C1CCC1	6.2	7.0	<1
CC(=O)NCC(=O)C=CCN(C)C	CC(O)=NC=C(O)C=CCN(C)C	17.4	18.5	<1
CC(=O)NCC(=O)C=CCN(C)C	C=C(O)N=CC(=O)CCCN(C)C	23.0	24.1	<1
CC(=O)NCC(=O)C=CCN(C)C	CC(O)=NCC(=O)C=CCN(C)C	13.5	15.2	<1
CC(=O)NCC(=O)C=CCN(C)C	C=C(O)NCC(=O)C=CCN(C)C	27.1	28.6	<1